A relaxed molecule: calculated positions (Å); atoms in no particular order

{"atoms": ["C", "H", "C", "S", "C", "C", "N", "H", "H", "C", "H", "C", "C", "H", "H", "H", "H", "C", "H", "H", "C", "H"],
 "positions": [[-0.055, -0.381, -0.532], [0.535, -1.446, -2.22], [2.314, -0.687, -1.3], [0.204, 0.85, 0.652], [-1.567, 1.07, 2.828], [0.691, 0.635, -2.694], [0.153, 0.696, 4.772], [0.997, 1.571, -2.225], [-0.345, 0.74, -3.012], [-0.607, 0.859, 3.916], [1.313, 0.48, -3.576], [-1.804, -0.691, 0.976], [-1.161, -1.119, -0.22], [-1.667, 2.145, 2.671], [-2.688, -1.154, 1.39], [2.941, -0.861, -2.173], [-1.501, -1.943, -0.83], [0.853, -0.53, -1.718], [2.67, 0.218, -0.805], [-2.539, 0.698, 3.151], [-1.177, 0.369, 1.56], [2.438, -1.519, -0.609]]}

Bonds of each atom but hydrogen, with their lengths:
C1: S4 1.728, C13 1.366, C18 1.501
C3: H16 1.089, C18 1.528, H19 1.091, H22 1.089
S4: C1 1.728, C21 1.721
C5: C10 1.466, H14 1.091, H20 1.090, C21 1.500
C6: H8 1.091, H9 1.089, H11 1.090, C18 1.528
N7: C10 1.156
C10: C5 1.466, N7 1.156
C12: C13 1.424, H15 1.080, C21 1.363
C13: C1 1.366, C12 1.424, H17 1.080
C18: C1 1.501, H2 1.092, C3 1.528, C6 1.528
C21: S4 1.721, C5 1.500, C12 1.363

Triple bond: N7#C10
Aromatic bonds: C1:S4, C1:C13, S4:C21, C12:C13, C12:C21

SMILES: CC(C)c1ccc(CC#N)s1

Atoms in the order of the SMILES: C6, C18, C3, C1, C13, C12, C21, C5, C10, N7, S4